**Enthalpies of isomers of C13H24NO3PS2, calculated (isolated molecules, 298.15 K, ±0.013 eV)**

| isomer | ΔH relative to the lowest isomer listed (eV) |
| --- | --- |
| CNC(=O)[C@H]1C[C@]2(OC)[C@H](CCS[C@@H]2P(C)C)CSO1 | 0.000 |
| CNC(=O)[C@H]1C[C@]2(OC)[C@@H](CCS[C@@H]2P(C)C)CSO1 | 0.038 |
| CNC(=O)[C@H]1C[C@]2(OC)[C@H](CCS[C@H]2P(C)C)CSO1 | 0.151 |
| CNC(=O)[C@H]1C[C@]2(OC)[C@@H](CCS[C@H]2P(C)C)CSO1 | 0.081 |